**Computed enthalpies of isomers (isolated molecules, 298.15 K)**

C14H20F3NO2 (±1.3 kJ/mol):

isomer: relative enthalpy (kJ/mol)
- CC[C@]1(C(F)(F)F)C[C@H]2[C@@H](C#N)CO[C@H]2C[C@@H]1COC: 0
- CC[C@]1(C(F)(F)F)C[C@H]2[C@@H](C[C@@H]1COC)OC[C@H]2C#N: 3
- CC[C@]1(C(F)(F)F)C[C@@H]2[C@@H](C#N)CO[C@H]2C[C@H]1COC: 11
- CC[C@]1(C(F)(F)F)C[C@@H]2[C@H](C#N)CO[C@H]2C[C@@H]1COC: 13

C4H5Cl2NO (±0.8 kJ/mol):

- O=C1N[C@H](CCl)[C@@H]1Cl: 0
- O=C1N[C@H](CCl)[C@H]1Cl: 1

C12H8F3N3O3 (±1.3 kJ/mol):

- O=C(OCC(F)(F)F)c1cccc(/C=N/c2ncno2)c1: 0
- O=C(OCC(F)(F)F)c1cccc(/C=N\c2ncno2)c1: 24

C13H22N6O3S2 (±4 kJ/mol):

- NN[C@H]1SCC[C@H](/N=C/NC(=O)c2c[nH]c(COCO)n2)C[C@@H]1S: 0
- CS[C@H]1N[C@H](NC(C)=O)[C@H]([C@@](C)(C/C=N\O)COc2nnc[nH]2)S1: 66

C8H16ClN2O3PS (±1.1 kJ/mol):

- C[P@]([C@H](Cl)S(C)(=O)=O)[C@@]1(/C=N/O)CCNC1: 0
- C[P@]([C@@H](Cl)S(C)(=O)=O)[C@]1(/C=N/O)CCNC1: 2
- C[P@]([C@H](Cl)S(C)(=O)=O)[C@]1(/C=N\O)CCNC1: 14
- C[P@]([C@@H](Cl)S(C)(=O)=O)[C@]1(/C=N\O)CCNC1: 15

C8H13F3O (±0.9 kJ/mol):

- OCC[C@H]1CC[C@@H](C(F)(F)F)C1: 0
- OCC[C@H]1CC[C@H](C(F)(F)F)C1: 1

C18H25NO (±1.3 kJ/mol):

- O=Cc1cccnc1CCC[C@]12CCCC[C@H]1CCC2: 0
- O=Cc1cccnc1CCC[C@]12CCCC[C@@H]1CCC2: 6

C9H8O (±0.8 kJ/mol):

- O=C/C=C/c1ccccc1: 0
- O=C/C=C\c1ccccc1: 23